A relaxed molecule: calculated positions (Å); atoms in the order of the SMILES, hydrogens last

**C#CCCO/C=C\S(C)(=O)=O**

atom x y z
C1 -2.064 -1.593 -2.298
C2 -2.206 -1.318 -1.134
C3 -2.375 -0.950 0.269
C4 -1.918 0.472 0.566
O5 -0.500 0.581 0.526
C6 0.052 0.745 -0.687
C7 1.340 0.485 -0.927
S8 2.408 -0.264 0.240
C9 2.562 0.943 1.520
O10 1.772 -1.415 0.808
O11 3.682 -0.392 -0.406
H12 -1.928 -1.856 -3.318
H13 -1.809 -1.634 0.902
H14 -3.429 -1.038 0.542
H15 -2.200 0.747 1.579
H16 -2.364 1.181 -0.136
H17 -0.598 1.137 -1.462
H18 1.780 0.688 -1.889
H19 1.575 1.136 1.932
H20 3.214 0.503 2.272
H21 3.007 1.842 1.104

Double bonds: C6=C7, S8=O10, S8=O11
Triple bond: C1#C2